# Computed acidities of CSC1CCN(C(C)=O)C(=O)C1 (isolated molecules, 298.15 K, ±2 kJ/mol)

ion formed,atom,deprotonation enthalpy (kJ/mol)
CSC1[CH-]C(=O)N(C(C)=O)CC1,C,1468
[CH2-]C(=O)N1CCC(SC)CC1=O,C,1523